# Tautomers (calculated, isolated molecules, 298.15 K, machine-learned potential, ±0.02 eV)

| tautomer A | tautomer B | ΔH (A to B) (eV) | ΔG (A to B) (eV) | B at equilibrium (%) |
| --- | --- | --- | --- | --- |
| CC(=O)OCN(C)C(=O)CC(=O)O | C=C(O)OCN(C)C(=O)CC(=O)O | 1.189 | 1.214 | <1 |
| CC(=O)OCN(C)C(=O)CC(=O)O | CC(=O)OCN(C)C(O)=CC(=O)O | 0.261 | 0.284 | <1 |
| CC(=O)OCN(C)C(=O)CC(=O)O | C=C(O)OCN(C)C(O)=CC(=O)O | 1.380 | 1.429 | <1 |
| CC(=O)OCN(C)C(=O)CC(=O)O | CC(=O)OCN(C)C(=O)C=C(O)O | 0.377 | 0.393 | <1 |
| O=C=NCC(=O)O | O=C=NC=C(O)O | 0.938 | 0.928 | <1 |
| CSc1c[nH]c(O)n1 | CSc1c[nH]c(=O)[nH]1 | -0.379 | -0.387 | >99 |
| CSc1c[nH]c(O)n1 | CSc1cnc(O)[nH]1 | 0.090 | 0.098 | 2 |
| O=CCC(=O)S | O=CC=C(O)S | 0.053 | 0.114 | 1 |
| O=CCC(=O)S | O=CCC(O)=S | 0.186 | 0.196 | <1 |
| O=CCC(=O)S | OC=CC(O)=S | -0.063 | 0.015 | 36 |
| O=CCC(=O)S | O=C(S)C=CO | -0.175 | -0.115 | 99 |
| C#CCC(O)C=CC(=O)CC(C)=O | C#CCC(O)C=CC(O)=CC(=C)O | 0.606 | 0.649 | <1 |
| C#CCC(O)C=CC(=O)CC(C)=O | C#CCC(O)C=CC(=O)C=C(C)O | -0.115 | -0.058 | 90 |
| C#CCC(O)C=CC(=O)CC(C)=O | C#CCC(O)C=CC(=O)CC(=C)O | 0.478 | 0.507 | <1 |
| C#CCC(O)C=CC(=O)CC(C)=O | C#CCC(O)C=CC(O)=CC(C)=O | -0.199 | -0.180 | >99 |
| CSCC(=O)OCc1ccccc1 | CSC=C(O)OCc1ccccc1 | 0.922 | 0.926 | <1 |